Calculated bond lengths and angles (gas phase, atoms numbered as in the SMILES, hydrogens last)

C1CC(C[C@@H]2C[C@H]3CCNC[C@H]3N2)CCN1

bond: length (Å)
- C1-C2: 1.520
- C2-C3: 1.528
- C3-C4: 1.525
- C4-C5: 1.520
- C5-C6: 1.551
- C6-C7: 1.535
- C7-C8: 1.527
- C8-C9: 1.527
- C9-N10: 1.459
- N10-C11: 1.458
- C11-C12: 1.528
- C12-N13: 1.464
- C3-C14: 1.528
- C14-C15: 1.521
- C15-N16: 1.457
- N16-C1: 1.457
- N13-C5: 1.481
- C12-C7: 1.535

angle: value (degrees)
- C2-C1-N16: 109.3
- C1-C2-C3: 111.2
- C2-C3-C4: 110.7
- C2-C3-C14: 109.4
- C4-C3-C14: 112.6
- C3-C4-C5: 114.9
- C4-C5-C6: 113.6
- C4-C5-N13: 110.2
- C6-C5-N13: 106.8
- C5-C6-C7: 105.0
- C6-C7-C8: 115.6
- C6-C7-C12: 102.2
- C8-C7-C12: 114.0
- C7-C8-C9: 112.0

C=C(O)CC(C)(C)C

bond: length (Å)
- C1=C2: 1.335
- C2-O3: 1.369
- C2-C4: 1.495
- C4-C5: 1.544
- C5-C6: 1.526
- C5-C7: 1.528
- C5-C8: 1.527

angle: value (degrees)
- C1-C2-O3: 123.1
- C1-C2-C4: 124.8
- O3-C2-C4: 112.1
- C2-C4-C5: 116.3
- C4-C5-C6: 110.3
- C4-C5-C7: 107.1
- C4-C5-C8: 111.5
- C6-C5-C7: 109.2
- C6-C5-C8: 109.7
- C7-C5-C8: 109.0

COc1nccc(Oc2ccccc2)n1

bond: length (Å)
- C1-O2: 1.427
- O2-C3: 1.333
- C3:N4: 1.322
- N4:C5: 1.346
- C5:C6: 1.372
- C6:C7: 1.402
- C7-O8: 1.347
- O8-C9: 1.394
- C9:C10: 1.383
- C10:C11: 1.391
- C11:C12: 1.389
- C12:C13: 1.392
- C13:C14: 1.388
- C7:N15: 1.312
- N15:C3: 1.340
- C14:C9: 1.386

angle: value (degrees)
- C1-O2-C3: 116.3
- O2-C3-N4: 119.3
- O2-C3-N15: 113.0
- N4-C3-N15: 127.7
- C3-N4-C5: 114.9
- N4-C5-C6: 123.4
- C5-C6-C7: 115.2
- C6-C7-O8: 116.6
- C6-C7-N15: 123.4
- O8-C7-N15: 119.9
- C7-O8-C9: 118.7
- O8-C9-C10: 117.6
- O8-C9-C14: 120.5
- C10-C9-C14: 121.7

N=C(CC1CCC1)c1ccncc1

bond: length (Å)
- N1=C2: 1.277
- C2-C3: 1.511
- C3-C4: 1.511
- C4-C5: 1.546
- C5-C6: 1.544
- C6-C7: 1.543
- C2-C8: 1.491
- C8:C9: 1.392
- C9:C10: 1.392
- C10:N11: 1.332
- N11:C12: 1.339
- C12:C13: 1.386
- C7-C4: 1.549
- C13:C8: 1.395

angle: value (degrees)
- N1-C2-C3: 125.1
- N1-C2-C8: 117.4
- C3-C2-C8: 117.5
- C2-C3-C4: 115.1
- C3-C4-C5: 117.7
- C3-C4-C7: 119.5
- C5-C4-C7: 87.9
- C4-C5-C6: 88.4
- C5-C6-C7: 88.2
- C6-C7-C4: 88.2
- C2-C8-C9: 122.5
- C2-C8-C13: 120.2
- C9-C8-C13: 117.3
- C8-C9-C10: 119.1

Oc1cc2snnc2c(CCC[C@@H]2CC[C@@H]3CCCC[C@@H]3C2)n1

bond: length (Å)
- O1-C2: 1.346
- C2:C3: 1.387
- C3:C4: 1.389
- C4:S5: 1.706
- S5:N6: 1.737
- N6:N7: 1.263
- N7:C8: 1.381
- C8:C9: 1.402
- C9-C10: 1.501
- C10-C11: 1.538
- C11-C12: 1.529
- C12-C13: 1.526
- C13-C14: 1.527
- C14-C15: 1.528
- C15-C16: 1.530
- C16-C17: 1.539
- C17-C18: 1.537
- C18-C19: 1.522
- C19-C20: 1.530
- C20-C21: 1.545
- C21-C22: 1.529
- C9:N23: 1.329
- N23:C2: 1.338
- C8:C4: 1.406
- C22-C13: 1.526
- C21-C16: 1.533

angle: value (degrees)
- O1-C2-C3: 118.2
- O1-C2-N23: 116.1
- C3-C2-N23: 125.6
- C2-C3-C4: 115.1
- C3-C4-S5: 132.5
- C3-C4-C8: 120.1
- S5-C4-C8: 107.4
- C4-S5-N6: 92.0
- S5-N6-N7: 112.3
- N6-N7-C8: 114.3
- N7-C8-C9: 125.8
- N7-C8-C4: 114.1
- C9-C8-C4: 120.1
- C8-C9-C10: 122.9

Oc1cc2snnc2c(CCC[C@@H]2CC[C@@H]3CCCC[C@H]3C2)n1

bond: length (Å)
- O1-C2: 1.346
- C2:C3: 1.385
- C3:C4: 1.392
- C4:S5: 1.705
- S5:N6: 1.734
- N6:N7: 1.265
- N7:C8: 1.379
- C8:C9: 1.404
- C9-C10: 1.497
- C10-C11: 1.535
- C11-C12: 1.529
- C12-C13: 1.535
- C13-C14: 1.533
- C14-C15: 1.526
- C15-C16: 1.524
- C16-C17: 1.525
- C17-C18: 1.525
- C18-C19: 1.525
- C19-C20: 1.525
- C20-C21: 1.525
- C21-C22: 1.526
- C9:N23: 1.327
- N23:C2: 1.341
- C8:C4: 1.404
- C22-C13: 1.533
- C21-C16: 1.531

angle: value (degrees)
- O1-C2-C3: 118.3
- O1-C2-N23: 116.0
- C3-C2-N23: 125.7
- C2-C3-C4: 115.1
- C3-C4-S5: 132.7
- C3-C4-C8: 120.0
- S5-C4-C8: 107.3
- C4-S5-N6: 92.1
- S5-N6-N7: 112.3
- N6-N7-C8: 114.2
- N7-C8-C9: 125.8
- N7-C8-C4: 114.2
- C9-C8-C4: 120.1
- C8-C9-C10: 121.8